# Vibrations (computed, isolated molecules, harmonic)

## CP(C)[C@]12CCN[C@]13CCSCN[C@H]3S[C@@H](C(C)(C)C)O2, C15H29N2OPS2

Harmonic vibrations (cm^-1): 43, 46, 52, 83, 97, 112, 128, 142, 146, 188, 195, 207, 209, 217, 223, 247, 248, 258, 264, 273, 279, 282, 305, 316, 322, 341, 356, 363, 389, 397, 400, 433, 450, 465, 482, 522, 572, 595, 610, 675, 689, 709, 723, 730, 746, 764, 788, 811, 812, 826, 855, 869, 872, 908, 914, 933, 940, 947, 955, 958, 962, 966, 969, 975, 1007, 1029, 1043, 1046, 1060, 1070, 1093, 1098, 1124, 1141, 1161, 1186, 1212, 1228, 1250, 1259, 1264, 1266, 1282, 1296, 1305, 1307, 1315, 1315, 1322, 1328, 1353, 1360, 1362, 1372, 1396, 1398, 1404, 1430, 1455, 1465, 1467, 1469, 1470, 1481, 1482, 1485, 1488, 1490, 1492, 1495, 1506, 1511, 1519, 1521, 1527, 3025, 3029, 3031, 3035, 3037, 3040, 3043, 3061, 3062, 3064, 3067, 3069, 3086, 3096, 3102, 3106, 3110, 3111, 3119, 3122, 3123, 3124, 3126, 3128, 3132, 3137, 3149, 3482, 3582
Zero-point energy: 272.1 kcal/mol
Entropy at 298.15 K (vibrations below 60 cm^-1 counted as 60): 652.4 J/(mol K)
Rotational constants (GHz): 0.373, 0.207, 0.170

## CP(C)[C@]12CCN[C@]13CCSCN[C@@H]3S[C@H](C(C)(C)C)O2, C15H29N2OPS2

Harmonic vibrations (cm^-1): 31, 59, 68, 85, 91, 110, 131, 151, 172, 182, 188, 202, 212, 215, 220, 229, 250, 256, 262, 270, 292, 294, 306, 312, 322, 334, 355, 370, 393, 410, 416, 438, 467, 480, 491, 506, 570, 620, 622, 650, 682, 694, 705, 726, 746, 776, 801, 820, 826, 842, 847, 870, 885, 902, 909, 922, 939, 952, 956, 962, 966, 976, 977, 982, 1008, 1040, 1048, 1050, 1069, 1076, 1099, 1105, 1125, 1142, 1147, 1184, 1197, 1217, 1246, 1260, 1266, 1271, 1288, 1289, 1297, 1310, 1312, 1322, 1327, 1328, 1332, 1364, 1379, 1385, 1392, 1397, 1403, 1429, 1452, 1455, 1461, 1472, 1472, 1475, 1480, 1482, 1484, 1485, 1491, 1493, 1495, 1506, 1513, 1519, 1527, 2980, 3005, 3017, 3026, 3028, 3033, 3036, 3037, 3048, 3053, 3057, 3060, 3096, 3099, 3103, 3107, 3108, 3110, 3112, 3114, 3119, 3121, 3122, 3123, 3125, 3133, 3145, 3487, 3552
Zero-point energy: 271.9 kcal/mol
Entropy at 298.15 K (vibrations below 60 cm^-1 counted as 60): 649.4 J/(mol K)
Rotational constants (GHz): 0.356, 0.213, 0.184